Calculated isomers of C19H21NO3S (gas phase, 298.15 K, machine-learned potential, ±0.3 kcal/mol)

isomer                                        relative enthalpy (kcal/mol)
CC(=O)/C(=C\c1ccccc1Cc1ccoc1)[C@@]1(CO)CNCS1  0.0
CC(=O)/C(=C/c1ccccc1Cc1ccoc1)[C@@]1(CO)CNCS1  4.2